Reaction enthalpies from bond strengths, computed (gas phase, 298.15 K, bond dissociation enthalpies in kJ/mol, machine-learned potential, ±3 kJ/mol):

CC(=O)OCC(=O)Nc1cccc(C(C)(C)C)c1 + CCl (chloromethane) → CCC(=O)Nc1cccc(C(C)(C)C)c1 + CC(=O)OCl; broken C-O in CC(=O)OCC(=O)Nc1cccc(C(C)(C)C)c1 351.1, C-Cl in CCl (chloromethane) 349.7; formed C-C in CCC(=O)Nc1cccc(C(C)(C)C)c1 359.6, O-Cl in CC(=O)OCl 196.7; ΔH 700.8 - 556.3 = 144.5 kJ/mol

CC(=O)OCC(=O)Nc1cccc(C2CC2)c1 + [H][H] (hydrogen) → O=CNc1cccc(C2CC2)c1 + COC(C)=O (methyl acetate); broken C-C in CC(=O)OCC(=O)Nc1cccc(C2CC2)c1 358.2, H-H in [H][H] (hydrogen) 435.4; formed C-H in O=CNc1cccc(C2CC2)c1 392.7, C-H in COC(C)=O (methyl acetate) 415.7; ΔH 793.6 - 808.4 = -14.8 kJ/mol

CC(=O)OCC(=O)Nc1cccc(C=O)c1 + Cl (hydrogen chloride) → CC(=O)OCC(=O)Nc1cccc(Cl)c1 + C=O (formaldehyde); broken C-C in CC(=O)OCC(=O)Nc1cccc(C=O)c1 415.0, Cl-H in Cl (hydrogen chloride) 431.1; formed C-Cl in CC(=O)OCC(=O)Nc1cccc(Cl)c1 404.6, C-H in C=O (formaldehyde) 368.5; ΔH 846.1 - 773.1 = 73.0 kJ/mol

CC(=O)OCC(=O)Nc1cccc(OC(C)=O)c1 + Br (hydrogen bromide) → CC(=O)OCC(=O)Br + CC(=O)Oc1cccc(N)c1; broken C-N in CC(=O)OCC(=O)Nc1cccc(OC(C)=O)c1 356.4, Br-H in Br (hydrogen bromide) 364.7; formed C-Br in CC(=O)OCC(=O)Br 290.2, N-H in CC(=O)Oc1cccc(N)c1 382.3; ΔH 721.1 - 672.5 = 48.6 kJ/mol

CC(=O)Oc1cccc(NC(=O)CC(C)(C)C)c1 + CCl (chloromethane) → C (methane) + CC(=O)Oc1cc(NC(=O)CC(C)(C)C)ccc1Cl; broken H-C in CC(=O)Oc1cccc(NC(=O)CC(C)(C)C)c1 478.5, C-Cl in CCl (chloromethane) 349.7; formed H-C in C (methane) 438.0, C-Cl in CC(=O)Oc1cc(NC(=O)CC(C)(C)C)ccc1Cl 406.2; ΔH 828.2 - 844.2 = -16.0 kJ/mol